One bond to hydrogen stretched or pressed, computed positions (bohr) and forces (hartree/bohr, ±0.00018). Atoms in the order of the SMILES, hydrogens last

molecule	bond	relaxed length (bohr)	length (bohr)	force on H, away from its neighbour (hartree/bohr)	energy above the relaxed shape (hartree)
Cc1ccc(-c2ccc(N)cc2)o1	C8–H20	2.046	1.800	0.1286	0.0139

**Cc1ccc(-c2ccc(N)cc2)o1**

{"atoms": ["C", "C", "C", "C", "C", "C", "C", "C", "C", "N", "C", "C", "O", "H", "H", "H", "H", "H", "H", "H", "H", "H", "H", "H"],
 "positions": [[-3.462, 0.182, -7.347], [-3.519, 0.637, -4.587], [-5.278, 1.582, -2.978], [-4.174, 1.532, -0.51], [-1.808, 0.561, -0.788], [0.239, 0.02, 0.965], [-0.005, 0.577, 3.536], [1.929, 0.062, 5.221], [4.183, -1.03, 4.386], [6.09, -1.66, 6.101], [4.438, -1.585, 1.823], [2.497, -1.067, 0.139], [-1.39, 0.007, -3.277], [-1.946, 1.248, -8.243], [-5.249, 0.76, -8.178], [-3.164, -1.813, -7.76], [-7.135, 2.227, -3.492], [-5.032, 2.135, 1.23], [-1.728, 1.43, 4.23], [1.724, 0.448, 6.967], [7.828, -1.747, 5.333], [6.091, -0.611, 7.685], [6.168, -2.439, 1.142], [2.731, -1.509, -1.839]],
 "forces": [[-0.0001, 0.0001, -0.0004], [-0.0005, 0.0005, 0.0006], [0.0009, -0.0006, -0.0004], [-0.0003, 0.0002, -0.0001], [0.0006, -0.0004, -0.0001], [-0.0007, 0.0004, 0.0001], [0.0004, -0.0005, -0.0025], [0.0147, -0.0269, -0.1197], [-0.0001, -0.0002, -0.0029], [-0.0003, -0.0001, -0.0005], [0.0009, -0.0005, -0.0002], [0.0001, 0.0, 0.0004], [-0.0001, 0.0, 0.0003], [-0.0001, 0.0, 0.0001], [0.0, 0.0001, 0.0001], [0.0001, -0.0002, 0.0], [-0.0004, 0.0002, 0.0], [0.0001, 0.0, 0.0001], [0.0002, -0.0001, 0.0001], [-0.0151, 0.0277, 0.1247], [-0.0004, 0.0, 0.0003], [0.0003, 0.0003, 0.0005], [-0.0001, 0.0, 0.0], [0.0, -0.0001, -0.0002]]}